Bond strengths of C=C(C#CC)C1CO1 (calculated, gas phase, 298.15 K, ±1.9 kJ/mol)

| bond | radicals formed | bond dissociation enthalpy (kJ/mol) |
| --- | --- | --- |
| C-C | C=[C]C1CO1 + [C]#CC | 569 |
| C-C | [C]#CC(=C)C1CO1 + [CH3] | 518 |
| C-C | C=[C]C#CC + [CH]1CO1 | 408 |
| C-H | [CH]=C(C#CC)C1CO1 + [H] | 477 |
| C-H | [CH2]C#CC(=C)C1CO1 + [H] | 368 |
| C-H | C=C(C#CC)[C]1CO1 + [H] | 399 |
| C-H | C=C(C#CC)C1[CH]O1 + [H] | 436 |